**Computed geometry of CSc1nc(CN)co1, C5H8N2OS (gas phase, Å, at the energy minimum)**

Rotational constants (GHz): 2.796, 0.846, 0.677

17
CSc1nc(CN)co1 C5H8N2OS
H -1.809 1.239 -2.194
C -0.568 -0.171 -0.977
C -0.562 1.139 0.694
C 0.619 0.717 3.042
H 1.614 -0.798 -2.419
H 1.551 0.558 2.510
O -1.288 1.786 -0.244
C -0.223 -1.388 -1.769
N -0.106 -0.016 0.335
C -1.278 0.923 -1.317
H 0.068 -0.215 3.111
H -0.700 -1.330 -2.746
H -0.627 -2.267 -1.266
H 0.816 1.112 4.036
N 1.210 -1.602 -1.955
S -0.371 1.966 2.206
H 1.653 -1.654 -1.047